## Calculated reaction enthalpies from bond strengths (isolated molecules, 298.15 K, bond dissociation enthalpies in kJ/mol, machine-learned potential, ±1.8 kJ/mol)

FN1CC1 + chloromethane (CCl) -> CC1CN1F + hydrogen chloride (Cl); broken C-H in FN1CC1 442.0, C-Cl in chloromethane (CCl) 349.7; formed C-C in CC1CN1F 408.2, H-Cl in hydrogen chloride (Cl) 431.1; ΔH 791.7 - 839.3 = -47.6 kJ/mol

N#CC1CN1CF + chlorine (ClCl) -> N#CC1C(Cl)N1CF + hydrogen chloride (Cl); broken C-H in N#CC1CN1CF 449.5, Cl-Cl in chlorine (ClCl) 242.0; formed C-Cl in N#CC1C(Cl)N1CF 367.1, H-Cl in hydrogen chloride (Cl) 431.1; ΔH 691.5 - 798.2 = -106.7 kJ/mol

NC(=O)N1CC1 + hydrogen chloride (Cl) -> NCl + O=CN1CC1; broken N-C in NC(=O)N1CC1 420.4, Cl-H in hydrogen chloride (Cl) 431.1; formed N-Cl in NCl 256.4, C-H in O=CN1CC1 394.1; ΔH 851.5 - 650.5 = 201.0 kJ/mol